Electron affinities of radicals (computed, gas phase, 298.15 K, machine-learned potential, ±2 kJ/mol)

radical: anion, electron affinity (kJ/mol)
O=[N+]([O-])c1ccc(C=CC[S])cc1: O=[N+]([O-])c1ccc(C=CC[S-])cc1, 257.9
O=C(Cl)[C]1CC1: O=C(Cl)[C-]1CC1, 235.7
[NH]C(=O)CNC(=O)NCBr: [NH-]C(=O)CNC(=O)NCBr, 368.1
NC(=O)[CH]NC(=O)NCBr: NC(=O)[CH-]NC(=O)NCBr, 187.1
NC(=O)C[N]C(=O)NCBr: NC(=O)C[N-]C(=O)NCBr, 338.8
[CH2]C(=O)NCSSCC(C)(C)C: [CH2-]C(=O)NCSSCC(C)(C)C, 200.7
CC(=O)[N]CSSCC(C)(C)C: CC(=O)[N-]CSSCC(C)(C)C, 295.0
CC1=C[N]c2cc(C)ccc21: Cc1ccc2c(C)c[n-]c2c1, 214.9
CN(C=C[SiH3])C[NH]: CN(C=C[SiH3])C[NH-], 157.7